Conformers, calculated (gas phase, atoms numbered as in the SMILES, hydrogens last, machine-learned potential, ±0.4 kJ/mol)

C#CCCSCC:

conformer	shape	energy above the lowest (kJ/mol)
1	C2-C3-C4-S5 177°; C3-C4-S5-C6 66°; C4-S5-C6-C7 62°	0.00
2	C2-C3-C4-S5 179°; C3-C4-S5-C6 73°; C4-S5-C6-C7 175°	0.50
3	C2-C3-C4-S5 180°; C3-C4-S5-C6 -173°; C4-S5-C6-C7 -70°	1.97
4	C2-C3-C4-S5 -180°; C3-C4-S5-C6 -179°; C4-S5-C6-C7 180°	2.31
5	C2-C3-C4-S5 179°; C3-C4-S5-C6 -100°; C4-S5-C6-C7 64°	2.85

C#CCCSCC1CCC1:

conformer	shape	energy above the lowest (kJ/mol)
1	C2-C3-C4-S5 -179°; C3-C4-S5-C6 -65°; C4-S5-C6-C7 -57°; S5-C6-C7-C8 -164°	0.00
2	C2-C3-C4-S5 180°; C3-C4-S5-C6 -74°; C4-S5-C6-C7 -175°; S5-C6-C7-C8 -174°	1.83
3	C2-C3-C4-S5 -79°; C3-C4-S5-C6 71°; C4-S5-C6-C7 58°; S5-C6-C7-C8 167°	2.71
4	C2-C3-C4-S5 -180°; C3-C4-S5-C6 178°; C4-S5-C6-C7 180°; S5-C6-C7-C8 -174°	3.74
5	C2-C3-C4-S5 -180°; C3-C4-S5-C6 80°; C4-S5-C6-C7 94°; S5-C6-C7-C8 -49°	3.85